Geometry (computed, gas phase, Å, at the energy minimum)

16
C5H5N3O3
H 0.255 -1.820 2.689
C 0.307 -0.129 -0.745
N 0.260 0.580 -1.931
O -2.689 2.758 -0.010
O -1.827 0.739 -0.161
O -0.736 2.423 0.890
H 2.194 -2.187 1.165
C 1.372 -1.556 0.860
C -0.715 -0.011 0.202
N -1.729 2.122 0.297
C 1.381 -0.940 -0.381
N -0.745 -0.586 1.382
H 0.837 0.217 -2.669
H 2.210 -1.075 -1.063
C 0.293 -1.355 1.715
H -0.667 0.822 -2.240
SMILES: Nc1cccnc1O[N+](=O)[O-]

13
C5H5FN2
H 0.314 1.549 -2.437
F 0.325 1.109 2.056
C 0.163 0.660 0.796
H 0.638 2.519 -0.118
C -0.172 -0.387 -1.651
H -0.029 -1.213 2.573
N -0.359 -1.192 -0.596
C -0.202 -0.681 0.619
N -0.457 -1.482 1.706
H -0.313 -0.848 -2.619
C 0.179 0.946 -1.552
H -0.445 -2.466 1.500
C 0.358 1.488 -0.277
SMILES: Nc1ncccc1F